Conformers of Cl[C@@H]1N[C@H]2CCC[C@H]12, calculated (isolated molecules, atoms numbered as in the SMILES, hydrogens last, from a machine-learned potential, ±0.4 kJ/mol)

conformer	shape	energy above the lowest (kJ/mol)
1	differs in other angles	0.0
2	differs in other angles	23.8